**Calculated electron affinities of radicals (isolated molecules, 298.15 K, machine-learned potential, ±1.9 kJ/mol)**

radical: anion, electron affinity (kJ/mol)
CCSC[N]C(C)=O: CCSC[N-]C(C)=O, 284
[CH2]C(=O)NCSCC: [CH2-]C(=O)NCSCC, 181